Bond dissociation enthalpy by substituent (computed, isolated molecules, 298.15 K, ±0.6 kcal/mol):

substituent: molecule; product; bond dissociation enthalpy (kcal/mol)
amino: NC(=O)c1cc2cccc(N)c2[nH]1; NC(=O)c1cc2c[c]cc(N)c2[nH]1 + [H]; 112.9
methylsulfonyl: CS(=O)(=O)c1cccc2cc(C(N)=O)[nH]c12; CS(=O)(=O)c1c[c]cc2cc(C(N)=O)[nH]c12 + [H]; 113.7
trifluoromethyl: NC(=O)c1cc2cccc(C(F)(F)F)c2[nH]1; NC(=O)c1cc2c[c]cc(C(F)(F)F)c2[nH]1 + [H]; 113.8
acetamido: CC(=O)Nc1cccc2cc(C(N)=O)[nH]c12; CC(=O)Nc1c[c]cc2cc(C(N)=O)[nH]c12 + [H]; 113.4
dimethylamino: CN(C)c1cccc2cc(C(N)=O)[nH]c12; CN(C)c1c[c]cc2cc(C(N)=O)[nH]c12 + [H]; 112.7